# Reaction energies (calculated, isolated molecules, 298.15 K, from a machine-learned potential, ±0.8 kcal/mol)

reaction,reaction enthalpy (kcal/mol)
CC(=O)OC(CC#N)S(C)(=O)=O + ClCl ⇌ CC(=O)OC(Cl)(CC#N)S(C)(=O)=O + Cl,-23.2
CC(=O)OC(CC#N)S(C)(=O)=O + O ⇌ CC(=O)OC(CC(N)=O)S(C)(=O)=O,-21.3
CC(=O)OC(CC#N)c1ccco1 + ClCl ⇌ CC(=O)OC(CC#N)c1cc(Cl)co1 + Cl,-25.5
CC(=O)OC(CC#N)c1ccco1 + O[N+](=O)[O-] ⇌ CC(=O)OC(CC#N)c1cc([N+](=O)[O-])co1 + O,-25.7
CC(=O)OC(CC(=O)O)CC1CC1 + [H][H] ⇌ CC(=O)OC(CC(=O)O)CC(C)C,-36.9
CC(=O)OC(CC(=O)O)CC1CC1 + ClCl ⇌ CC(=O)OC(CC(=O)O)CC1CC1Cl + Cl,-28.0
CC(=O)OC(CC(=O)O)CP(C)C + CO ⇌ COC(=O)CC(CP(C)C)OC(C)=O + O,-5.0
CC(=O)OC(CC(=O)O)CP(C)C + ClCl ⇌ CC(=O)OC(CC(=O)O)CP(C)CCl + Cl,-26.2
CC(=O)OC(CC(=O)O)Cc1ccc(F)cc1 + O ⇌ CC(=O)O + O=C(O)CC(O)Cc1ccc(F)cc1,1.8
CC(=O)OC(CC(=O)O)Cc1ccc(F)cc1 + ClCl ⇌ CC(=O)OC(Cl)(CC(=O)O)Cc1ccc(F)cc1 + Cl,-26.8
CC(=O)OC(CC(C)(C)C)Oc1ccccc1 + ClCl ⇌ CC(=O)OC(Cl)(CC(C)(C)C)Oc1ccccc1 + Cl,-25.0
CC(=O)OC(CC(C)(C)C)Oc1ccccc1 + O[N+](=O)[O-] ⇌ CC(=O)OC(CC(C)(C)C)Oc1ccc([N+](=O)[O-])cc1 + O,-31.2
CC(=O)OC(CC(C)C)C(C)C + ClCl ⇌ CC(=O)OC(Cl)(CC(C)C)C(C)C + Cl,-25.1
CC(=O)OC(CC(C)C)C(C)C + O ⇌ CC(=O)O + CC(C)CC(O)C(C)C,4.8
CC(=O)OC(CC(F)(F)F)c1cccs1 + O ⇌ CC(=O)O + OC(CC(F)(F)F)c1cccs1,2.9
CC(=O)OC(CC(F)(F)F)c1cccs1 + O[N+](=O)[O-] ⇌ CC(=O)OC(CC(F)(F)F)c1sccc1[N+](=O)[O-] + O,-28.2
CC(=O)OC(CC(N)=O)C1CCC1 + [H][H] ⇌ CCC(C)C(CC(N)=O)OC(C)=O,-34.6
CC(=O)OC(CC(N)=O)C1CCC1 + O ⇌ CC(=O)OC(CC(=O)O)C1CCC1 + N,2.2
CC(=O)OC(CC1CC1)C(F)(F)F + [H][H] ⇌ CCCCC(OC(C)=O)C(F)(F)F,-35.9
CC(=O)OC(CC1CC1)C(F)(F)F + O ⇌ CC(=O)O + OC(CC1CC1)C(F)(F)F,2.7
CC(=O)OC(CC1CC1)N(C)C + ClCl ⇌ CC(=O)OC(CC1CC1Cl)N(C)C + Cl,-27.6
CC(=O)OC(CC1CC1)N(C)C + O ⇌ CC(=O)O + CN(C)C(O)CC1CC1,4.1
CC(=O)OC(CC1CC1)[Si](C)(C)C + [H][H] ⇌ CC(=O)OC(CC(C)C)[Si](C)(C)C,-37.8
CC(=O)OC(CC1CC1)[Si](C)(C)C + C ⇌ CC(=O)OC[Si](C)(C)C + CCC1CC1,5.4